**Tautomeric equilibria, computed (gas phase, 298.15 K, ±3 kJ/mol)**

| tautomer A | tautomer B | ΔH (A to B) (kJ/mol) | ΔG (A to B) (kJ/mol) |
| --- | --- | --- | --- |
| C=C(O)Nc1ccc2cc(SC)oc2c1 | CSc1cc2ccc(NC(C)=O)cc2o1 | -102.1 | -104.3 |
| CSc1cc2ccc(N=C(C)O)cc2o1 | CSc1cc2ccc(NC(C)=O)cc2o1 | -44.3 | -46.9 |